Relaxed molecules, computed positions (Å). Atoms in the order of the SMILES, hydrogens last

Cl[C@H](CCc1ccccc1)c1ccncc1:

30
Cl[C@H](CCc1ccccc1)c1ccncc1
Cl -0.008 -2.765 -0.183
C -0.148 -1.077 0.432
C 1.240 -0.483 0.630
C 2.045 -0.350 -0.665
C 1.367 0.544 -1.667
C 0.626 0.012 -2.722
C -0.039 0.846 -3.617
C 0.028 2.225 -3.465
C 0.765 2.768 -2.417
C 1.427 1.931 -1.527
C -0.956 -1.051 1.697
C -1.989 -0.133 1.842
C -2.688 -0.088 3.043
N -2.428 -0.880 4.084
C -1.431 -1.759 3.933
C -0.674 -1.883 2.777
H -0.677 -0.536 -0.350
H 1.100 0.506 1.073
H 1.784 -1.091 1.355
H 2.202 -1.339 -1.095
H 3.027 0.055 -0.418
H 0.571 -1.063 -2.841
H -0.607 0.416 -4.429
H -0.486 2.874 -4.160
H 0.828 3.840 -2.296
H 2.004 2.358 -0.716
H -2.253 0.536 1.033
H -3.501 0.616 3.173
H -1.232 -2.398 4.784
H 0.106 -2.629 2.713

Aromatic bonds: C5:C6, C5:C10, C6:C7, C7:C8, C8:C9, C9:C10, C11:C12, C11:C16, C12:C13, C13:N14, N14:C15, C15:C16

CC(=O)CCNC(=O)[C@H](N)C(C)=O:

27
CC(=O)CCNC(=O)[C@H](N)C(C)=O
C 2.611 1.668 2.768
C 1.193 1.264 2.462
O 0.302 2.079 2.352
C 0.937 -0.218 2.297
C -0.476 -0.522 1.834
N -0.740 -0.002 0.511
C -0.302 -0.637 -0.583
O 0.287 -1.712 -0.568
C -0.611 0.092 -1.905
N -1.115 1.434 -1.690
C -1.617 -0.747 -2.709
C -1.176 -2.090 -3.205
O -2.717 -0.293 -2.935
H 3.243 1.435 1.910
H 2.995 1.099 3.613
H 2.659 2.732 2.979
H 1.137 -0.701 3.258
H 1.660 -0.633 1.592
H -1.199 -0.080 2.516
H -0.625 -1.600 1.808
H -1.078 0.940 0.376
H 0.331 0.081 -2.456
H -0.519 2.125 -2.121
H -2.037 1.501 -2.106
H -0.748 -2.669 -2.389
H -0.383 -1.948 -3.941
H -2.016 -2.600 -3.665

Double bonds: C2=O3, C7=O8, C11=O13

OC(O)COC(F)(F)F:

14
OC(O)COC(F)(F)F
O 1.716 -0.905 0.990
C 0.402 -0.559 1.331
O 0.335 0.666 1.996
C -0.402 -0.557 0.050
O 0.044 0.576 -0.706
C -0.624 0.802 -1.843
F -0.100 1.861 -2.429
F -1.925 1.035 -1.634
F -0.552 -0.230 -2.688
H 2.248 -0.828 1.785
H -0.033 -1.289 2.017
H 0.573 1.347 1.359
H -1.460 -0.448 0.282
H -0.221 -1.472 -0.511

CC[C@H]1CC[C@@H]1Oc1ccccc1:

29
CC[C@H]1CC[C@@H]1Oc1ccccc1
C -2.363 2.202 0.710
C -2.950 0.914 0.145
C -2.111 -0.297 0.486
C -2.435 -1.667 -0.153
C -0.916 -1.940 -0.243
C -0.711 -0.418 -0.127
O 0.319 0.081 0.698
C 1.590 0.055 0.210
C 2.560 0.661 1.011
C 3.882 0.682 0.599
C 4.255 0.106 -0.615
C 3.286 -0.493 -1.406
C 1.952 -0.526 -1.003
H -2.955 3.068 0.421
H -2.325 2.165 1.799
H -1.344 2.352 0.353
H -3.031 0.989 -0.942
H -3.965 0.768 0.523
H -2.011 -0.412 1.568
H -3.041 -2.362 0.422
H -2.878 -1.540 -1.141
H -0.533 -2.451 -1.122
H -0.545 -2.430 0.656
H -0.670 0.063 -1.110
H 2.253 1.106 1.946
H 4.625 1.154 1.225
H 5.286 0.125 -0.934
H 3.561 -0.945 -2.348
H 1.216 -1.008 -1.628

Aromatic bonds: C8:C9, C8:C13, C9:C10, C10:C11, C11:C12, C12:C13

C#CCCN(C)C(=O)CN:

22
C#CCCN(C)C(=O)CN
C -1.339 -3.171 -0.248
C -1.732 -2.037 -0.132
C -2.189 -0.658 0.034
C -1.353 0.119 1.053
N 0.042 0.249 0.668
C 1.013 -0.714 1.162
C 0.337 1.157 -0.298
O -0.519 1.883 -0.784
C 1.793 1.242 -0.753
N 2.031 2.208 -1.803
H -1.005 -4.173 -0.358
H -3.230 -0.660 0.359
H -2.145 -0.134 -0.919
H -1.389 -0.375 2.023
H -1.773 1.118 1.148
H 0.642 -1.130 2.094
H 1.171 -1.535 0.463
H 1.965 -0.229 1.365
H 2.120 0.257 -1.090
H 2.418 1.491 0.108
H 1.692 3.111 -1.496
H 1.450 1.977 -2.597

Double bond: C7=O8
Triple bond: C1#C2

CC(C)C(=O)CC(=O)CO:

22
CC(C)C(=O)CC(=O)CO
C -2.584 -0.328 0.971
C -1.286 -0.890 0.420
C -1.389 -1.190 -1.082
C -0.131 0.058 0.625
O -0.295 1.229 0.913
C 1.267 -0.498 0.400
C 1.925 0.204 -0.778
O 2.044 -0.344 -1.849
C 2.398 1.637 -0.577
O 2.352 2.091 0.749
H -3.391 -1.045 0.824
H -2.503 -0.109 2.033
H -2.845 0.597 0.460
H -1.028 -1.820 0.935
H -1.654 -0.282 -1.624
H -0.457 -1.572 -1.496
H -2.171 -1.929 -1.253
H 1.240 -1.563 0.191
H 1.847 -0.296 1.301
H 3.433 1.681 -0.914
H 1.806 2.261 -1.255
H 1.421 2.105 1.008

Double bonds: C4=O5, C7=O8

C=C[C@H](S)OC/C=C\C1CCC1:

28
C=C[C@H](S)OC/C=C\C1CCC1
C 2.079 -3.973 -0.705
C 1.084 -3.805 -1.573
C 0.057 -2.725 -1.464
S 0.110 -1.668 -2.970
O 0.240 -2.016 -0.281
C -0.847 -1.150 0.035
C -0.583 -0.554 1.374
C -0.435 0.748 1.639
C -0.481 1.887 0.687
C 0.653 2.943 0.763
C -0.400 4.034 0.477
C -1.477 3.043 0.969
H 2.185 -3.327 0.152
H 2.800 -4.766 -0.845
H 0.978 -4.449 -2.436
H -0.951 -3.155 -1.506
H 1.433 -1.464 -2.919
H -0.952 -0.394 -0.742
H -1.771 -1.741 0.061
H -0.506 -1.264 2.190
H -0.259 1.030 2.674
H -0.594 1.554 -0.344
H 1.030 3.019 1.783
H 1.492 2.832 0.079
H -0.495 4.219 -0.592
H -0.305 4.984 0.996
H -1.643 3.145 2.042
H -2.438 3.018 0.459

Double bonds: C1=C2, C7=C8

O=CC=S:

6
O=CC=S
O -1.565 0.756 0.415
C -0.598 0.038 0.501
C 0.487 0.046 -0.519
S 1.782 -0.906 -0.382
H -0.449 -0.667 1.334
H 0.343 0.734 -1.348

Double bonds: O1=C2, C3=S4